Computed reaction energies (gas phase, 298.15 K, from a machine-learned potential, ±0.6 kcal/mol)

| reaction | type | heat of reaction (kcal/mol) | ΔG (kcal/mol) |
| --- | --- | --- | --- |
| C#CCCN=[N+]=[N-] + acetylene, C#C ⇌ C#CCCn1ccnn1 | addition of acetylene to the azide | -66.3 | -53.7 |
| C#CCCN=[N+]=[N-] + chlorine, ClCl ⇌ C#CCC(Cl)N=[N+]=[N-] + hydrogen chloride, Cl | chlorination of a saturated carbon | -29.5 | -28.8 |
| C#CCCN=[N+]=[N-] + chlorine, ClCl ⇌ C#CC(Cl)CN=[N+]=[N-] + hydrogen chloride, Cl | chlorination of a saturated carbon | -26.3 | -25.7 |
| C#CCCN=[N+]=[N-] + methane, C ⇌ propyne, C#CC + CCN=[N+]=[N-] | exchange of groups with methane | 1.3 | -0.1 |
| C#CCCN=[N+]=[N-] + methane, C ⇌ acetylene, C#C + CCCN=[N+]=[N-] | exchange of groups with methane | 6.3 | 6.3 |
| C#CCCN=[N+]=[N-] + hydrogen, [H][H] ⇌ C=CCCN=[N+]=[N-] | hydrogenation of the C#C bond to C=C | -40.4 | -31.7 |
| C#CCCN=[N+]=[N-] + hydrogen, [H][H] ⇌ C#CCCN + nitrogen, N#N | reduction of the azide with hydrogen | -77.2 | -78.9 |
| CC1CCCC1C1CC1 + chlorine, ClCl ⇌ CC1CCC(Cl)C1C1CC1 + hydrogen chloride, Cl | chlorination of a saturated carbon | -31.9 | -30.9 |
| CC1CCCC1C1CC1 + hydrogen, [H][H] ⇌ CC(C)C1CCCC1C | opening of the three-membered ring with hydrogen | -36.6 | -27.8 |
| CC1CCCC1C1CC1 + chlorine, ClCl ⇌ CC1(Cl)CCCC1C1CC1 + hydrogen chloride, Cl | chlorination of a saturated carbon | -34.3 | -32.9 |
| CC1CCCC1C1CC1 + hydrogen, [H][H] ⇌ CCCC1CCCC1C | opening of the three-membered ring with hydrogen | -35.7 | -28.1 |